Tautomeric equilibria (computed, isolated molecules, 298.15 K, ±2 kJ/mol)

| tautomer A | tautomer B | ΔH (A to B) (kJ/mol) | ΔG (A to B) (kJ/mol) |
| --- | --- | --- | --- |
| C=C(O)OCCCC=C(O)OC | COC(=O)CCCCOC(C)=O | -219 | -218 |
| COC(O)=CCCCOC(C)=O | COC(=O)CCCCOC(C)=O | -109 | -105 |
| C=C(O)OCCCCC(=O)OC | COC(=O)CCCCOC(C)=O | -106 | -111 |
| COC(O)=CCCCON=O | COC(=O)CCCCON=O | -103 | -102 |
| COC(O)=CCCCP(=O)(O)O | COC(=O)CCCCP(=O)(O)O | -96 | -104 |
| COC(O)=CCCCS(C)(=O)=O | COC(=O)CCCCS(C)(=O)=O | -108 | -104 |
| COC(O)=CCCCSC | COC(=O)CCCCSC | -111 | -109 |
| COC(O)=CCCC[N+](=O)[O-] | COC(=O)CCCC[N+](=O)[O-] | -103 | -106 |
| COC(O)=CCCC=[N+]([O-])O | COC(=O)CCCC[N+](=O)[O-] | -149 | -152 |
| COC(=O)CCCC=[N+]([O-])O | COC(=O)CCCC[N+](=O)[O-] | -47 | -49 |
| COCCCC=C(O)N=[N+]=[N-] | COCCCCC(=O)N=[N+]=[N-] | -78 | -78 |
| COCCCCC(=N)O | COCCCCC(N)=O | -48 | -52 |
| COCCCC=C(N)O | COCCCCC(N)=O | -91 | -97 |